**Acidities (calculated, gas phase, 298.15 K, ±0.5 kcal/mol)**

**OCNCc1cnno1**

| ion formed | atom | deprotonation enthalpy (kcal/mol) |
| --- | --- | --- |
| [O-]CNCc1cnno1 | O | 358.9 |
| OC[N-]Cc1cnno1 | N | 363.5 |

**OCNNc1c[nH]nc1C(F)(F)F**

| ion formed | atom | deprotonation enthalpy (kcal/mol) |
| --- | --- | --- |
| OCNNc1c[n-]nc1C(F)(F)F | N | 336.8 |
| OCN[N-]c1c[nH]nc1C(F)(F)F | N | 354.3 |
| [O-]CNNc1c[nH]nc1C(F)(F)F | O | 358.7 |
| OC[N-]Nc1c[nH]nc1C(F)(F)F | N | 364.8 |

**OCNc1cnco1**

| ion formed | atom | deprotonation enthalpy (kcal/mol) |
| --- | --- | --- |
| OC[N-]c1cnco1 | N | 351.6 |
| [O-]CNc1cnco1 | O | 360.1 |